Vibrations (calculated, gas phase, harmonic)

C=C(Cl)c1ccccc1C#CC1CC1, C13H11Cl:

Vibrational wavenumbers, cm⁻¹: 9, 32, 55, 70, 114, 160, 177, 198, 284, 320, 339, 382, 447, 489, 500, 536, 556, 564, 598, 665, 701, 703, 762, 777, 789, 824, 828, 866, 892, 902, 904, 974, 981, 1002, 1059, 1062, 1079, 1083, 1122, 1124, 1150, 1179, 1208, 1214, 1246, 1275, 1297, 1316, 1404, 1425, 1472, 1478, 1509, 1524, 1607, 1641, 1672, 2291, 3152, 3156, 3167, 3181, 3187, 3197, 3205, 3212, 3242, 3256, 3267
Zero-point energy: 123.0 kcal/mol
Entropy at 298.15 K (vibrations below 60 cm^-1 counted as 60): 481.4 J/(mol K)
Rotational constants (GHz): 0.828, 0.403, 0.287

C=C(Cl)c1nnoc1B(O)O/C(=N/O)C(=O)CC(F)F, C8H7BClF2N3O5:

Vibrational wavenumbers, cm⁻¹: 13, 25, 28, 38, 51, 62, 69, 91, 134, 145, 154, 187, 196, 237, 270, 306, 335, 354, 370, 403, 414, 444, 460, 496, 514, 548, 579, 606, 622, 673, 682, 697, 709, 721, 738, 746, 773, 802, 814, 856, 910, 916, 976, 1002, 1036, 1060, 1097, 1107, 1158, 1165, 1183, 1221, 1256, 1275, 1342, 1356, 1392, 1401, 1422, 1426, 1451, 1468, 1470, 1525, 1603, 1620, 1682, 1737, 3094, 3119, 3161, 3178, 3280, 3452, 3601
Zero-point energy: 107.9 kcal/mol
Entropy at 298.15 K (vibrations below 60 cm^-1 counted as 60): 601.8 J/(mol K)
Rotational constants (GHz): 0.559, 0.155, 0.133

C=C(F)[C@H]([C@H](Cl)c1ccc(/C=N/O)cn1)S(=O)(=O)C1CNCNC1, C14H18ClFN4O3S:

Vibrational wavenumbers, cm⁻¹: 3, 18, 29, 38, 41, 68, 77, 92, 102, 124, 125, 142, 164, 171, 177, 217, 236, 254, 264, 280, 290, 325, 359, 388, 406, 408, 420, 430, 440, 464, 482, 503, 518, 546, 553, 568, 595, 646, 660, 701, 736, 747, 780, 787, 792, 806, 834, 860, 865, 874, 875, 891, 912, 940, 951, 952, 957, 976, 979, 988, 1003, 1032, 1044, 1080, 1102, 1132, 1147, 1152, 1168, 1173, 1181, 1192, 1216, 1223, 1243, 1251, 1260, 1286, 1294, 1300, 1320, 1347, 1351, 1357, 1366, 1375, 1380, 1390, 1402, 1422, 1426, 1453, 1484, 1485, 1499, 1509, 1521, 1531, 1613, 1645, 1682, 1722, 3030, 3034, 3037, 3094, 3111, 3114, 3120, 3121, 3122, 3131, 3180, 3182, 3197, 3202, 3281, 3519, 3527, 3837
Zero-point energy: 205.0 kcal/mol
Entropy at 298.15 K (vibrations below 60 cm^-1 counted as 60): 674.8 J/(mol K)
Rotational constants (GHz): 0.480, 0.096, 0.095

C=C(F)[C@H]([C@@H](Cl)c1ccc(/C=N\O)cn1)S(=O)(=O)C1CNCNC1, C14H18ClFN4O3S:

Vibrational wavenumbers, cm⁻¹: 17, 19, 28, 31, 40, 45, 53, 83, 115, 123, 131, 151, 177, 182, 199, 226, 256, 262, 265, 297, 311, 320, 341, 368, 399, 405, 409, 448, 451, 470, 487, 504, 522, 530, 572, 604, 623, 640, 693, 718, 741, 762, 774, 784, 805, 814, 851, 864, 869, 897, 903, 904, 916, 922, 933, 949, 954, 962, 970, 995, 1008, 1043, 1044, 1061, 1099, 1146, 1160, 1174, 1176, 1190, 1194, 1212, 1218, 1222, 1237, 1243, 1274, 1291, 1304, 1312, 1326, 1340, 1344, 1358, 1366, 1376, 1386, 1389, 1390, 1418, 1428, 1434, 1473, 1495, 1507, 1508, 1511, 1517, 1608, 1641, 1694, 1721, 2971, 2982, 3048, 3070, 3073, 3091, 3109, 3115, 3133, 3166, 3181, 3182, 3228, 3254, 3291, 3515, 3530, 3838
Zero-point energy: 205.4 kcal/mol
Entropy at 298.15 K (vibrations below 60 cm^-1 counted as 60): 672.8 J/(mol K)
Rotational constants (GHz): 0.348, 0.114, 0.097

C=C(F)[C@H](Cl)N(C)c1onc(C(N)=O)c1SC=O, C9H9ClFN3O3S:

Vibrational wavenumbers, cm⁻¹: 13, 27, 45, 56, 64, 84, 94, 115, 134, 162, 168, 179, 194, 240, 261, 288, 314, 327, 353, 360, 374, 406, 456, 472, 489, 539, 559, 576, 594, 660, 693, 719, 751, 760, 779, 794, 801, 899, 908, 914, 950, 961, 986, 1042, 1112, 1122, 1155, 1187, 1231, 1241, 1309, 1323, 1344, 1379, 1411, 1422, 1466, 1493, 1498, 1513, 1541, 1616, 1627, 1736, 1765, 1769, 2994, 3049, 3117, 3141, 3177, 3190, 3298, 3592, 3731
Zero-point energy: 116.0 kcal/mol
Entropy at 298.15 K (vibrations below 60 cm^-1 counted as 60): 591.3 J/(mol K)
Rotational constants (GHz): 0.555, 0.240, 0.198

C=C(F)[C@H](NC(C)=O)[C@@H](F)Nc1scc(N)c1C, C11H15F2N3OS:

Vibrational wavenumbers, cm⁻¹: 19, 26, 39, 51, 55, 68, 74, 89, 125, 141, 152, 166, 205, 232, 260, 264, 274, 283, 321, 332, 368, 423, 451, 467, 478, 506, 532, 566, 577, 605, 614, 636, 663, 678, 688, 710, 746, 759, 803, 840, 880, 889, 906, 947, 977, 998, 1009, 1020, 1055, 1061, 1064, 1102, 1164, 1167, 1202, 1231, 1262, 1273, 1296, 1310, 1340, 1369, 1394, 1405, 1408, 1436, 1469, 1479, 1494, 1496, 1504, 1523, 1543, 1545, 1640, 1667, 1739, 1750, 3022, 3056, 3086, 3113, 3122, 3124, 3135, 3158, 3184, 3244, 3287, 3545, 3567, 3644, 3644
Zero-point energy: 161.9 kcal/mol
Entropy at 298.15 K (vibrations below 60 cm^-1 counted as 60): 611.5 J/(mol K)
Rotational constants (GHz): 0.537, 0.256, 0.196